## Interaction energies, calculated (gas phase, molecules kept rigid in the shapes that they have in contact, zero with the same shapes far apart, machine-learned potential, ±0.1 kcal/mol)

### CS(=O)(=O)CS and ammonia (N), S···N

| distance (Å) | energy (kcal/mol) |
| --- | --- |
| 2.99 | -4.5 |
| 3.19 | -7.1 |
| 3.39 | -7.8 |
| 3.59 | -7.4 |
| 3.79 | -6.5 |
| 4.09 | -5.1 |
| 4.39 | -3.8 |
| 4.89 | -2.3 |
| 5.39 | -1.3 |
| 6.39 | -0.5 |
| 7.39 | -0.2 |
| 9.39 | 0.0 |

### urea (NC(N)=O) and hydrogen peroxide (OO), O···H

| distance (Å) | energy (kcal/mol) |
| --- | --- |
| 1.35 | -3.3 |
| 1.55 | -11.6 |
| 1.75 | -13.3 |
| 1.95 | -12.4 |
| 2.15 | -10.6 |
| 2.45 | -7.9 |
| 2.75 | -5.7 |
| 3.25 | -3.3 |
| 3.75 | -2.0 |
| 4.75 | -0.9 |
| 5.75 | -0.4 |
| 7.75 | -0.2 |

### [SiH3][C@@H]1CN1 and uracil (O=c1cc[nH]c(=O)[nH]1), N···H

| distance (Å) | energy (kcal/mol) |
| --- | --- |
| 1.43 | -5.1 |
| 1.63 | -12.0 |
| 1.83 | -13.5 |
| 2.03 | -12.7 |
| 2.23 | -11.1 |
| 2.53 | -8.5 |
| 2.83 | -6.3 |
| 3.33 | -3.8 |
| 3.83 | -2.4 |
| 4.83 | -1.1 |
| 5.83 | -0.5 |
| 7.83 | -0.2 |

### methylammonium (C[NH3+]) and acetonitrile (CC#N), H···N

| distance (Å) | energy (kcal/mol) |
| --- | --- |
| 1.34 | -15.1 |
| 1.54 | -23.6 |
| 1.74 | -25.5 |
| 1.94 | -24.5 |
| 2.14 | -22.4 |
| 2.44 | -18.8 |
| 2.74 | -15.8 |
| 3.24 | -12.0 |
| 3.74 | -9.4 |
| 4.74 | -6.4 |
| 5.74 | -4.6 |
| 7.74 | -2.8 |

### NC(=O)NCF and chlorobenzene (Clc1ccccc1), C···Cl

| distance (Å) | energy (kcal/mol) |
| --- | --- |
| 3.69 | -3.5 |
| 3.89 | -5.4 |
| 4.09 | -5.8 |
| 4.29 | -5.6 |
| 4.49 | -5.0 |
| 4.79 | -4.1 |
| 5.09 | -3.2 |
| 5.59 | -2.2 |
| 6.09 | -1.5 |
| 7.09 | -0.7 |
| 8.09 | -0.4 |
| 10.09 | -0.1 |

### methanethiol (CS) and methanethiol (CS), S···S

| distance (Å) | energy (kcal/mol) |
| --- | --- |
| 3.33 | -1.7 |
| 3.53 | -2.9 |
| 3.73 | -3.1 |
| 3.93 | -3.0 |
| 4.13 | -2.6 |
| 4.43 | -2.1 |
| 4.73 | -1.6 |
| 5.23 | -1.0 |
| 5.73 | -0.6 |
| 6.73 | -0.3 |
| 7.73 | -0.1 |
| 9.73 | -0.1 |